# Conformers (computed, gas phase, atoms numbered as in the SMILES, hydrogens last, ±0.004 eV)

## CO[C@H](c1nccs1)c1cc(C#N)cc(C(F)(F)F)c1SC

conformer	shape	energy above the lowest (eV)
1	C1-O2-C3-C4 -166°; O2-C3-C4-N5 -179°; O2-C3-C9-C10 52°; C14-C15-C16-F17 -117°; C15-C20-S21-C22 98°	0.000
2	C1-O2-C3-C4 -68°; O2-C3-C4-N5 101°; O2-C3-C9-C10 22°; C14-C15-C16-F17 2°; C15-C20-S21-C22 90°	0.040
3	C1-O2-C3-C4 -69°; O2-C3-C4-N5 89°; O2-C3-C9-C10 18°; C14-C15-C16-F17 -121°; C15-C20-S21-C22 -95°	0.073
4	C1-O2-C3-C4 -64°; O2-C3-C4-N5 -43°; O2-C3-C9-C10 69°; C14-C15-C16-F17 121°; C15-C20-S21-C22 -104°	0.123

## CO[C@](c1nnc(C(F)(F)F)n1C(F)F)(N(C)C)n1cncn1

conformer	shape	energy above the lowest (eV)
1	C1-O2-C3-C4 62°; O2-C3-C4-N5 -119°; N6-C7-C8-F9 -106°; C7-N12-C13-F14 -45°; O2-C3-N16-C17 -175°	0.000
2	C1-O2-C3-C4 71°; O2-C3-C4-N5 5°; N6-C7-C8-F9 -137°; C7-N12-C13-F14 -73°; O2-C3-N16-C17 -56°	0.003
3	C1-O2-C3-C4 -45°; O2-C3-C4-N5 111°; N6-C7-C8-F9 -134°; C7-N12-C13-F14 -68°; O2-C3-N16-C17 173°	0.046
4	C1-O2-C3-C4 167°; O2-C3-C4-N5 -141°; N6-C7-C8-F9 139°; C7-N12-C13-F14 -42°; O2-C3-N16-C17 62°	0.048
5	C1-O2-C3-C4 -175°; O2-C3-C4-N5 161°; N6-C7-C8-F9 -134°; C7-N12-C13-F14 -74°; O2-C3-N16-C17 55°	0.107

## CO[C@H](c1nnn(C(F)(F)F)n1)c1ncc(Cl)s1

conformer	shape	energy above the lowest (eV)
1	C1-O2-C3-C4 -71°; O2-C3-C4-N5 -62°; N6-N7-C8-F9 8°; O2-C3-C13-N14 177°	0.000
2	C1-O2-C3-C4 -72°; O2-C3-C4-N5 108°; N6-N7-C8-F9 2°; O2-C3-C13-N14 173°	0.002
3	C1-O2-C3-C4 -71°; O2-C3-C4-N5 101°; N6-N7-C8-F9 7°; O2-C3-C13-N14 179°	0.003
4	C1-O2-C3-C4 -170°; O2-C3-C4-N5 -68°; N6-N7-C8-F9 132°; O2-C3-C13-N14 -122°	0.009
5	C1-O2-C3-C4 -169°; O2-C3-C4-N5 -71°; N6-N7-C8-F9 -132°; O2-C3-C13-N14 -128°	0.011

## CO[C@H](c1nnns1)N(C)[C@@H](N)CO

conformer	shape	energy above the lowest (eV)
1	C1-O2-C3-C4 -170°; O2-C3-C4-N5 178°; O2-C3-N9-C10 68°; C3-N9-C11-N12 -81°; N9-C11-N12-H23 48°; hydrogen bond N12-H···N5 2.22 Å; hydrogen bond O14-H···N12 2.24 Å	0.000
2	C1-O2-C3-C4 -166°; O2-C3-C4-N5 -178°; O2-C3-N9-C10 69°; C3-N9-C11-N12 49°; N9-C11-N12-H23 90°; hydrogen bond O14-H···N9 2.28 Å	0.014
3	C1-O2-C3-C4 -83°; O2-C3-C4-N5 159°; O2-C3-N9-C10 54°; C3-N9-C11-N12 -58°; N9-C11-N12-H23 175°	0.140
4	C1-O2-C3-C4 -80°; O2-C3-C4-N5 157°; O2-C3-N9-C10 62°; C3-N9-C11-N12 -160°; N9-C11-N12-H23 -82°; hydrogen bond O14-H···N12 2.11 Å	0.157
5	C1-O2-C3-C4 -168°; O2-C3-C4-N5 161°; O2-C3-N9-C10 -164°; C3-N9-C11-N12 85°; N9-C11-N12-H23 79°	0.158

## CO[C@H](c1onnc1S(=O)(=O)NC(C)=O)[C@H](C)[C@H](NO)B(O)O

conformer	shape	energy above the lowest (eV)
1	C1-O2-C3-C4 -74°; O2-C3-C4-O5 -73°; N7-C8-S9-O10 -172°; C8-S9-N12-C13 -71°; S9-N12-C13-C14 -8°	0.000
2	C1-O2-C3-C4 -84°; O2-C3-C4-O5 162°; N7-C8-S9-O10 120°; C8-S9-N12-C13 -74°; S9-N12-C13-C14 -8°	0.153
3	C1-O2-C3-C4 -72°; O2-C3-C4-O5 128°; N7-C8-S9-O10 137°; C8-S9-N12-C13 56°; S9-N12-C13-C14 178°	0.205
4	C1-O2-C3-C4 -66°; O2-C3-C4-O5 -56°; N7-C8-S9-O10 -137°; C8-S9-N12-C13 -59°; S9-N12-C13-C14 -171°	0.298
5	C1-O2-C3-C4 -70°; O2-C3-C4-O5 -31°; N7-C8-S9-O10 -11°; C8-S9-N12-C13 -62°; S9-N12-C13-C14 -169°	0.303

## CO[C@H](c1onnc1S(=O)(=O)NC(C)=O)[C@H](C)[C@@H](NO)B(O)O

conformer	shape	energy above the lowest (eV)
1	C1-O2-C3-C4 -71°; O2-C3-C4-O5 -58°; N7-C8-S9-O10 -75°; C8-S9-N12-C13 -82°; S9-N12-C13-C14 -5°; hydrogen bond O23-H···O20 1.98 Å	0.000
2	C1-O2-C3-C4 -78°; O2-C3-C4-O5 152°; N7-C8-S9-O10 -114°; C8-S9-N12-C13 -62°; S9-N12-C13-C14 -173°; hydrogen bond O22-H···O20 1.88 Å	0.082
3	C1-O2-C3-C4 -108°; O2-C3-C4-O5 -180°; N7-C8-S9-O10 -128°; C8-S9-N12-C13 -66°; S9-N12-C13-C14 -22°; hydrogen bond N12-H···O2 2.22 Å	0.090